# Conformers of O=C(Cl)c1csnc1C(=O)CNO, computed (isolated molecules, atoms numbered as in the SMILES, hydrogens last, from a machine-learned potential, ±0.4 kJ/mol)

| conformer | shape | relative energy (kJ/mol) |
| --- | --- | --- |
| 1 | O1-C2-C4-C5 -154°; N7-C8-C9-O10 -117°; C8-C9-C11-N12 61°; C9-C11-N12-O13 80°; C11-N12-O13-H18 -102°; hydrogen bond O13-H···O1 2.09 Å | 0.0 |
| 2 | O1-C2-C4-C5 147°; N7-C8-C9-O10 141°; C8-C9-C11-N12 163°; C9-C11-N12-O13 -68°; C11-N12-O13-H18 -126° | 1.5 |
| 3 | O1-C2-C4-C5 -50°; N7-C8-C9-O10 153°; C8-C9-C11-N12 -45°; C9-C11-N12-O13 -45°; C11-N12-O13-H18 -120° | 2.6 |
| 4 | O1-C2-C4-C5 144°; N7-C8-C9-O10 146°; C8-C9-C11-N12 172°; C9-C11-N12-O13 74°; C11-N12-O13-H18 -99° | 2.6 |
| 5 | O1-C2-C4-C5 53°; N7-C8-C9-O10 -158°; C8-C9-C11-N12 160°; C9-C11-N12-O13 -66°; C11-N12-O13-H18 -126° | 3.4 |